Bond dissociation enthalpies, calculated (isolated molecules, 298.15 K, ±0.5 kcal/mol):

**CSCC(=O)N(C)CS(C)(=O)=O**

bond: radicals formed | bond dissociation enthalpy (kcal/mol)
C-H: [CH2]S(=O)(=O)CN(C)C(=O)CSC + [H] (hydrogen atom) | 104.6
C-H: CSCC(=O)N(C)[CH]S(C)(=O)=O + [H] (hydrogen atom) | 97.8
C-H: [CH2]N(CS(C)(=O)=O)C(=O)CSC + [H] (hydrogen atom) | 95.0
C-H: [CH2]SCC(=O)N(C)CS(C)(=O)=O + [H] (hydrogen atom) | 94.4
C-N: C[N]C(=O)CSC + [CH2]S(C)(=O)=O | 93.7
C-N: CSC[C]=O + C[N]CS(C)(=O)=O | 92.9
C-N: CSCC(=O)[N]CS(C)(=O)=O + [CH3] (methyl radical) | 90.1
C-H: CS[CH]C(=O)N(C)CS(C)(=O)=O + [H] (hydrogen atom) | 86.9
C-C: [CH2]SC + CN([C]=O)CS(C)(=O)=O | 80.2
C-S: [CH3] (methyl radical) + CN(CS(C)(=O)=O)C(=O)C[S] | 75.7
C-S: CSCC(=O)N(C)C[S](=O)=O + [CH3] (methyl radical) | 71.6
C-S: C[S] + [CH2]C(=O)N(C)CS(C)(=O)=O | 70.1
C-S: [CH2]N(C)C(=O)CSC + C[S](=O)=O | 66.1

**CSCC(=O)N(C)CSC**

C-H: [CH2]SCN(C)C(=O)CSC + [H] (hydrogen atom) | 96.9
C-H: [CH2]SCC(=O)N(C)CSC + [H] (hydrogen atom) | 94.4
C-H: [CH2]N(CSC)C(=O)CSC + [H] (hydrogen atom) | 93.6
C-N: CSC[C]=O + C[N]CSC | 92.4
C-H: CS[CH]N(C)C(=O)CSC + [H] (hydrogen atom) | 92.2
C-H: CS[CH]C(=O)N(C)CSC + [H] (hydrogen atom) | 90.8
C-N: CSC[N]C(=O)CSC + [CH3] (methyl radical) | 89.2
C-N: C[N]C(=O)CSC + [CH2]SC | 83.7
C-C: [CH2]SC + CSCN(C)[C]=O | 78.4
C-S: [CH3] (methyl radical) + CSCN(C)C(=O)C[S] | 75.4
C-S: CSCC(=O)N(C)C[S] + [CH3] (methyl radical) | 75.0
C-S: C[S] + [CH2]C(=O)N(C)CSC | 70.3
C-S: [CH2]N(C)C(=O)CSC + C[S] | 67.8

**CSCC(=O)N(C)Cc1ccc(F)cc1**

C-F: CSCC(=O)N(C)Cc1cc[c]cc1 + [F] (fluorine atom) | 126.6
C-H: CSCC(=O)N(C)Cc1c[c]c(F)cc1 + [H] (hydrogen atom) | 114.9
C-H: CSCC(=O)N(C)Cc1[c]cc(F)cc1 + [H] (hydrogen atom) | 112.5
C-C: [CH2]N(C)C(=O)CSC + Fc1cc[c]cc1 | 97.3
C-H: [CH2]SCC(=O)N(C)Cc1ccc(F)cc1 + [H] (hydrogen atom) | 94.3
C-H: [CH2]N(Cc1ccc(F)cc1)C(=O)CSC + [H] (hydrogen atom) | 93.7
C-N: CSC[C]=O + C[N]Cc1ccc(F)cc1 | 92.5
C-N: CSCC(=O)[N]Cc1ccc(F)cc1 + [CH3] (methyl radical) | 88.6
C-H: CS[CH]C(=O)N(C)Cc1ccc(F)cc1 + [H] (hydrogen atom) | 88.3
C-H: CSCC(=O)N(C)[CH]c1ccc(F)cc1 + [H] (hydrogen atom) | 87.5
C-C: [CH2]SC + CN([C]=O)Cc1ccc(F)cc1 | 78.5
C-N: C[N]C(=O)CSC + [CH2]c1ccc(F)cc1 | 78.3
C-S: [CH3] (methyl radical) + CN(Cc1ccc(F)cc1)C(=O)C[S] | 75.3
C-S: C[S] + [CH2]C(=O)N(C)Cc1ccc(F)cc1 | 70.4